# Calculated enthalpies of isomers of C7H10O3S (isolated molecules, 298.15 K, machine-learned potential, ±0.009 eV)

isomer,relative enthalpy (eV)
C#CC/C=C(\O)CS(C)(=O)=O,0.000
C#CC/C=C(/O)CS(C)(=O)=O,0.080